**Conformers (computed, isolated molecules, atoms numbered as in the SMILES, hydrogens last, ±0.004 eV)**

**CN(c1cccnc1)[C@H]1N[C@@H]2NC[C@H]3CNCN[C@@H]3CC[C@@H]2S1**

| conformer | shape | ΔE (eV) |
| --- | --- | --- |
| 1 | C1-N2-C3-C4 -139°; C1-N2-C9-N10 -53°; C13 on C14 equatorial; C20 on C19 equatorial | 0.000 |
| 2 | C1-N2-C3-C4 38°; C1-N2-C9-N10 -53°; C13 on C14 equatorial; C20 on C19 equatorial | 0.010 |
| 3 | C1-N2-C3-C4 166°; C1-N2-C9-N10 -62°; C13 on C14 equatorial; C20 on C19 equatorial | 0.014 |
| 4 | C1-N2-C3-C4 -29°; C1-N2-C9-N10 -62°; C13 on C14 equatorial; C20 on C19 equatorial | 0.065 |
| 5 | C1-N2-C3-C4 177°; C1-N2-C9-N10 145°; C13 on C14 equatorial; C20 on C19 equatorial | 0.100 |

**NC(=O)[C@H]1c2c(N)cccc2C[C@H]1/C=N/c1nnncc1O**

| conformer | shape | ΔE (eV) |
| --- | --- | --- |
| 1 | H23-N1-C2-O3 -161°; N1-C2-C4-C5 -53°; C5-C6-N7-H26 162°; C12-C13-C14-N15 145°; C14-N15-C16-N17 -24°; hydrogen bond O22-H···O3 1.97 Å | 0.000 |
| 2 | H23-N1-C2-O3 -157°; N1-C2-C4-C5 106°; C5-C6-N7-H26 170°; C12-C13-C14-N15 131°; C14-N15-C16-N17 -63°; hydrogen bond O22-H···O3 1.89 Å | 0.037 |
| 3 | H23-N1-C2-O3 -174°; N1-C2-C4-C5 156°; C5-C6-N7-H26 46°; C12-C13-C14-N15 180°; C14-N15-C16-N17 -54°; hydrogen bond N7-H···O3 2.05 Å; hydrogen bond O22-H···O3 1.80 Å | 0.044 |
| 4 | H23-N1-C2-O3 -166°; N1-C2-C4-C5 -23°; C5-C6-N7-H26 -27°; C12-C13-C14-N15 -121°; C14-N15-C16-N17 -27°; hydrogen bond O22-H···N15 2.18 Å | 0.102 |

**NC(=O)[C@H]1c2c(N)cccc2C[C@H]1/C=N\c1nnncc1O**

| conformer | shape | ΔE (eV) |
| --- | --- | --- |
| 1 | H23-N1-C2-O3 -7°; N1-C2-C4-C5 -18°; C5-C6-N7-H26 -161°; C12-C13-C14-N15 -153°; C14-N15-C16-N17 86°; hydrogen bond O22-H···O3 1.75 Å | 0.000 |
| 2 | H23-N1-C2-O3 -7°; N1-C2-C4-C5 -16°; C5-C6-N7-H26 -161°; C12-C13-C14-N15 -155°; C14-N15-C16-N17 85°; hydrogen bond O22-H···O3 1.75 Å | 0.000 |
| 3 | H23-N1-C2-O3 -161°; N1-C2-C4-C5 -177°; C5-C6-N7-H26 43°; C12-C13-C14-N15 -117°; C14-N15-C16-N17 -46°; hydrogen bond N1-H···N17 2.10 Å; hydrogen bond N7-H···O3 1.91 Å; hydrogen bond O22-H···N15 2.18 Å | 0.028 |
| 4 | H23-N1-C2-O3 -11°; N1-C2-C4-C5 134°; C5-C6-N7-H26 32°; C12-C13-C14-N15 -150°; C14-N15-C16-N17 -56°; hydrogen bond O22-H···N15 2.24 Å | 0.066 |
| 5 | H23-N1-C2-O3 3°; N1-C2-C4-C5 148°; C5-C6-N7-H26 175°; C12-C13-C14-N15 33°; C14-N15-C16-N17 -86°; hydrogen bond N7-H···O3 2.20 Å; hydrogen bond O22-H···O3 1.80 Å | 0.086 |